Reaction enthalpies from bond strengths, calculated (isolated molecules, 298.15 K, bond dissociation enthalpies in kJ/mol, from a machine-learned potential, ±2 kJ/mol):

C#CCC(=S)C(=O)OC + water, O → C#CCC(O)=S + methyl formate, COC=O
Broken: C-C in C#CCC(=S)C(=O)OC 349.8, O-H in water, O 496.4
Formed: C-O in C#CCC(O)=S 438.1, C-H in methyl formate, COC=O 415.9
ΔH = 846.2 - 854.0 = -7.8 kJ/mol

ON=CC1CCCCC1 + bromine, BrBr → hydrogen bromide, Br + ON=CC1CCCCC1Br
Broken: H-C in ON=CC1CCCCC1 416.4, Br-Br in bromine, BrBr 192.5
Formed: H-Br in hydrogen bromide, Br 364.7, C-Br in ON=CC1CCCCC1Br 299.6
ΔH = 608.9 - 664.3 = -55.4 kJ/mol